**Computed bond dissociation enthalpies (gas phase, 298.15 K, ±2 kJ/mol)**

CS(=O)CC(=NO)S(C)(=O)=O:

bond: radicals formed; bond dissociation enthalpy (kJ/mol)
C-H: [CH2]S(=O)(=O)C(CS(C)=O)=NO + [H]; 441.1
C-H: [CH2]S(=O)CC(=NO)S(C)(=O)=O + [H]; 430.3
C-C: [CH2]S(C)=O + CS(=O)(=O)[C]=NO; 424.3
C-H: CS(=O)[CH]C(=NO)S(C)(=O)=O + [H]; 380.7
O-H: CS(=O)CC(=N[O])S(C)(=O)=O + [H]; 361.7
C-S: CS(=O)CC(=NO)[S](=O)=O + [CH3]; 318.4
C-S: CS(=O)C[C]=NO + C[S](=O)=O; 308.1
N-O: CS(=O)CC(=[N])S(C)(=O)=O + [OH]; 265.1
C-S: [CH3] + CS(=O)(=O)C(C[S]=O)=NO; 242.9
C-S: C[S]=O + [CH2]C(=NO)S(C)(=O)=O; 187.8

CS(=O)CC(CC#N)=NO:

C-C: [CH2]C(CS(C)=O)=NO + [C]#N; 448.2
C-H: [CH2]S(=O)CC(CC#N)=NO + [H]; 430.1
C-C: [CH2]S(C)=O + N#CC[C]=NO; 422.1
C-H: CS(=O)[CH]C(CC#N)=NO + [H]; 384.5
C-C: CS(=O)C[C]=NO + [CH2]C#N; 375.9
O-H: CS(=O)CC(CC#N)=N[O] + [H]; 361.3
C-H: CS(=O)CC([CH]C#N)=NO + [H]; 359.9
N-O: CS(=O)CC(=[N])CC#N + [OH]; 267.0
C-S: [CH3] + N#CCC(C[S]=O)=NO; 235.5
C-S: C[S]=O + [CH2]C(CC#N)=NO; 173.7

CSCC(Br)=NO:

C-H: [CH2]SCC(Br)=NO + [H]; 395.1
C-C: [CH2]SC + ON=[C]Br; 385.5
O-H: CSCC(Br)=N[O] + [H]; 362.9
C-H: CS[CH]C(Br)=NO + [H]; 350.3
C-Br: CSC[C]=NO + [Br]; 318.0
C-S: [CH3] + ON=C(Br)C[S]; 314.7
C-S: C[S] + [CH2]C(Br)=NO; 256.8
N-O: CSCC(=[N])Br + [OH]; 255.2